**Conformers, computed (gas phase, atoms numbered as in the SMILES, hydrogens last, ±0.1 kcal/mol)**

CS(=O)(=O)[C@@H]1C[C@H](N)CCC1=O:

conformer,shape,relative energy (kcal/mol)
1,C1-S2-C5-C6 -179°; C6-C7-N8-H20 58°,0.00
2,C1-S2-C5-C6 70°; C6-C7-N8-H20 61°,0.15
3,C1-S2-C5-C6 70°; C6-C7-N8-H20 58°,0.52
4,C1-S2-C5-C6 -178°; C6-C7-N8-H20 -180°,0.64
5,C1-S2-C5-C6 70°; C6-C7-N8-H20 177°,1.06

CS(=O)(=O)[C@@H]1C[C@@H](S)CCC1=O:

conformer,shape,relative energy (kcal/mol)
1,C1-S2-C5-C6 -165°; C6-C7-S8-H20 -62°,0.00
2,C1-S2-C5-C6 -166°; C6-C7-S8-H20 64°,0.11
3,C1-S2-C5-C6 -178°; C6-C7-S8-H20 -57°,2.13
4,C1-S2-C5-C6 -177°; C6-C7-S8-H20 179°,2.60
5,C1-S2-C5-C6 -170°; C6-C7-S8-H20 -52°,2.90

CS(=O)(=O)[C@@H]1C[C@H](S)CCC1=O:

conformer,shape,relative energy (kcal/mol)
1,C1-S2-C5-C6 -158°; C6-C7-S8-H20 -55°,0.00
2,C1-S2-C5-C6 -179°; C6-C7-S8-H20 -61°,0.67
3,C1-S2-C5-C6 -178°; C6-C7-S8-H20 -180°,1.24
4,C1-S2-C5-C6 70°; C6-C7-S8-H20 -178°,1.41
5,C1-S2-C5-C6 -168°; C6-C7-S8-H20 -64°,1.43

CS(=O)(=O)[C@@H]1C[C@@H](c2ccccc2)CCC1=O:

conformer,shape,relative energy (kcal/mol)
1,C1-S2-C5-C6 -164°; C6-C7-C8-C9 64°,0.00
2,C1-S2-C5-C6 -170°; C6-C7-C8-C9 -77°,2.99
3,C1-S2-C5-C6 -75°; C6-C7-C8-C9 -113°,3.07

CS(=O)(=O)[C@@H]1C[C@H](c2ccccc2)CCC1=O:

conformer,shape,relative energy (kcal/mol)
1,C1-S2-C5-C6 -179°; C6-C7-C8-C9 120°,0.00
2,C1-S2-C5-C6 -171°; C6-C7-C8-C9 122°,0.25
3,C1-S2-C5-C6 69°; C6-C7-C8-C9 120°,0.32
4,C1-S2-C5-C6 -168°; C6-C7-C8-C9 113°,0.73
5,C1-S2-C5-C6 -60°; C6-C7-C8-C9 118°,3.93

CS(=O)(=O)[C@@H]1CCC(=O)[C@@H](C(=O)O)C1:

conformer,shape,relative energy (kcal/mol)
1,C1-S2-C5-C6 -171°; C8-C10-C11-O12 132°; C10-C11-O13-H24 -179°,0.00
2,C1-S2-C5-C6 -65°; C8-C10-C11-O12 52°; C10-C11-O13-H24 -179°,0.61
3,C1-S2-C5-C6 -176°; C8-C10-C11-O12 134°; C10-C11-O13-H24 9°; hydrogen bond O13-H···O9 1.89 Å,0.82
4,C1-S2-C5-C6 -172°; C8-C10-C11-O12 24°; C10-C11-O13-H24 -179°,1.05
5,C1-S2-C5-C6 63°; C8-C10-C11-O12 22°; C10-C11-O13-H24 -177°,1.38